## Geometry, calculated (gas phase, Å, at the energy minimum)

11
C2H4NO3P
C -0.698 0.827 -0.224
C 0.252 1.843 -0.654
O 0.876 -0.405 1.699
O 1.045 -1.139 -0.753
H -1.307 0.511 -1.070
N 1.029 2.624 -1.003
H -0.933 -2.312 1.152
H 1.974 -0.925 -0.627
O -1.046 -1.634 0.478
H -1.352 1.225 0.550
P 0.159 -0.615 0.451
SMILES: N#CCP(=O)(O)O